**Electron affinities of radicals, computed (isolated molecules, 298.15 K, from a machine-learned potential, ±0.5 kcal/mol)**

| radical | anion | electron affinity (kcal/mol) |
| --- | --- | --- |
| [CH2]S(=O)C1=CC2C=CCC1C2 | [CH2-]S(=O)C1=CC2C=CCC1C2 | 44.1 |
| [NH]c1ccc(C2=CC3C=CCC2C3)cc1 | [NH-]c1ccc(C2=CC3C=CCC2C3)cc1 | 41.3 |
| [O]C(=O)C1=CC2C=CCC1C2 | O=C([O-])C1=CC2C=CCC1C2 | 79.7 |